Conformers (calculated, isolated molecules, atoms numbered as in the SMILES, hydrogens last, ±0.1 kcal/mol)

NC(=O)/C=C/C=N/[SiH3]

conformer,shape,relative energy (kcal/mol)
1,H9-N1-C2-O3 173°; N1-C2-C4-C5 180°; C4-C5-C6-N7 -179°,0.00
2,H9-N1-C2-O3 -9°; N1-C2-C4-C5 19°; C4-C5-C6-N7 180°,2.29
3,H9-N1-C2-O3 1°; N1-C2-C4-C5 180°; C4-C5-C6-N7 0°,2.95
4,H9-N1-C2-O3 159°; N1-C2-C4-C5 -26°; C4-C5-C6-N7 -3°,3.16

NC(=O)/C=C\C=N\[SiH3]

conformer,shape,relative energy (kcal/mol)
1,H9-N1-C2-O3 178°; N1-C2-C4-C5 -180°; C4-C5-C6-N7 -180°,0.00
2,H9-N1-C2-O3 179°; N1-C2-C4-C5 5°; C4-C5-C6-N7 -5°; hydrogen bond N1-H···N7 1.85 Å,1.02
3,H9-N1-C2-O3 -172°; N1-C2-C4-C5 -20°; C4-C5-C6-N7 18°; hydrogen bond N1-H···N7 1.87 Å,1.07
4,H9-N1-C2-O3 -9°; N1-C2-C4-C5 52°; C4-C5-C6-N7 -177°,1.88